Conformers (calculated, gas phase, atoms numbered as in the SMILES, hydrogens last, from a machine-learned potential, ±0.004 eV)

N[C@@H]1[C@@H](/N=N/c2cnnnc2)CNC[C@]1(N)S(=O)(=O)c1ccc[nH]1:

| conformer | shape | energy above the lowest (eV) |
| --- | --- | --- |
| 1 | H25-N1-C2-C3 -66°; C2-C3-N4-N5 21°; N4-N5-C6-C7 -159°; C14-C15-N16-H36 168°; C14-C15-S17-O18 -43°; N1 on C2 equatorial; N4 on C3 equatorial; N16 on C15 equatorial; S17 on C15 axial; hydrogen bond N1-H···O19 2.21 Å; hydrogen bond N13-H···O18 2.16 Å | 0.000 |
| 2 | H25-N1-C2-C3 40°; C2-C3-N4-N5 11°; N4-N5-C6-C7 22°; C14-C15-N16-H36 -62°; C14-C15-S17-O18 28°; N1 on C2 equatorial; N4 on C3 equatorial; N16 on C15 equatorial; S17 on C15 axial | 0.055 |
| 3 | H25-N1-C2-C3 -49°; C2-C3-N4-N5 -136°; N4-N5-C6-C7 -156°; C14-C15-N16-H36 -50°; C14-C15-S17-O18 49°; N1 on C2 equatorial; N4 on C3 equatorial; N16 on C15 equatorial; S17 on C15 axial | 0.107 |
| 4 | H25-N1-C2-C3 56°; C2-C3-N4-N5 53°; N4-N5-C6-C7 32°; C14-C15-N16-H36 -54°; C14-C15-S17-O18 68°; N1 on C2 equatorial; N4 on C3 equatorial; N16 on C15 equatorial; S17 on C15 axial | 0.186 |
| 5 | H25-N1-C2-C3 72°; C2-C3-N4-N5 48°; N4-N5-C6-C7 -154°; C14-C15-N16-H36 -39°; C14-C15-S17-O18 -39°; N1 on C2 equatorial; N4 on C3 equatorial; N16 on C15 equatorial; S17 on C15 axial; hydrogen bond N1-H···O19 2.16 Å; hydrogen bond N13-H···O18 2.15 Å | 0.188 |

N[C@@H]1[C@H](/N=N/c2cnnnc2)CNC[C@@]1(N)S(=O)(=O)c1ccc[nH]1:

| conformer | shape | energy above the lowest (eV) |
| --- | --- | --- |
| 1 | H25-N1-C2-C3 40°; C2-C3-N4-N5 127°; N4-N5-C6-C7 153°; C14-C15-N16-H36 -78°; C14-C15-S17-O18 56°; N1 on C2 axial; N4 on C3 equatorial; N16 on C15 equatorial; S17 on C15 axial; hydrogen bond N13-H···O18 2.29 Å; hydrogen bond N16-H···N1 2.19 Å | 0.000 |
| 2 | H25-N1-C2-C3 172°; C2-C3-N4-N5 127°; N4-N5-C6-C7 160°; C14-C15-N16-H36 60°; C14-C15-S17-O18 -75°; N1 on C2 axial; N4 on C3 equatorial; N16 on C15 equatorial; S17 on C15 axial; hydrogen bond N13-H···O19 2.30 Å | 0.024 |
| 3 | H25-N1-C2-C3 -155°; C2-C3-N4-N5 130°; N4-N5-C6-C7 153°; C14-C15-N16-H36 -56°; C14-C15-S17-O18 62°; N1 on C2 axial; N4 on C3 equatorial; N16 on C15 equatorial; S17 on C15 axial; hydrogen bond N1-H···N4 2.24 Å | 0.046 |
| 4 | H25-N1-C2-C3 -75°; C2-C3-N4-N5 131°; N4-N5-C6-C7 -24°; C14-C15-N16-H36 -79°; C14-C15-S17-O18 -73°; N1 on C2 axial; N4 on C3 equatorial; N16 on C15 equatorial; S17 on C15 axial; hydrogen bond N13-H···O19 2.30 Å; hydrogen bond N16-H···N1 2.20 Å | 0.080 |
| 5 | H25-N1-C2-C3 43°; C2-C3-N4-N5 99°; N4-N5-C6-C7 30°; C14-C15-N16-H36 171°; C14-C15-S17-O18 51°; N1 on C2 axial; N4 on C3 equatorial; N16 on C15 equatorial; S17 on C15 axial; hydrogen bond N1-H···N16 2.28 Å; hydrogen bond N13-H···O18 2.25 Å | 0.119 |

N[C@@H]1[C@H](/N=N/c2cnnnc2)CNC[C@]1(N)S(=O)(=O)c1ccc[nH]1:

| conformer | shape | energy above the lowest (eV) |
| --- | --- | --- |
| 1 | H25-N1-C2-C3 99°; C2-C3-N4-N5 141°; N4-N5-C6-C7 -158°; C14-C15-N16-H36 177°; C14-C15-S17-O18 -53°; N1 on C2 axial; N4 on C3 equatorial; N16 on C15 axial; S17 on C15 equatorial; hydrogen bond N1-H···O18 2.24 Å; hydrogen bond N1-H···N4 2.28 Å; hydrogen bond N24-H···N1 2.09 Å | 0.000 |
| 2 | H25-N1-C2-C3 -44°; C2-C3-N4-N5 143°; N4-N5-C6-C7 24°; C14-C15-N16-H36 -56°; C14-C15-S17-O18 -159°; hydrogen bond N1-H···O18 2.22 Å; hydrogen bond N24-H···N1 2.01 Å | 0.181 |
| 3 | H25-N1-C2-C3 177°; C2-C3-N4-N5 125°; N4-N5-C6-C7 -23°; C14-C15-N16-H36 153°; C14-C15-S17-O18 52°; N1 on C2 axial; N4 on C3 equatorial; N16 on C15 axial; S17 on C15 equatorial; hydrogen bond N1-H···O19 2.02 Å | 0.193 |
| 4 | H25-N1-C2-C3 -66°; C2-C3-N4-N5 133°; N4-N5-C6-C7 -24°; C14-C15-N16-H36 -52°; C14-C15-S17-O18 -56°; N1 on C2 axial; N4 on C3 equatorial; N16 on C15 axial; S17 on C15 equatorial; hydrogen bond N1-H···O18 2.16 Å | 0.204 |
| 5 | H25-N1-C2-C3 179°; C2-C3-N4-N5 176°; N4-N5-C6-C7 -38°; C14-C15-N16-H36 -51°; C14-C15-S17-O18 -55°; N1 on C2 equatorial; N4 on C3 axial; N16 on C15 equatorial; S17 on C15 axial; hydrogen bond N13-H···O18 2.27 Å | 0.215 |

CCO[C@@H]([P@@](C)[C@]1(C)CC[C@@H](OC)[C@@H]2SCCC[C@H]21)S(C)(=O)=O:

| conformer | shape | energy above the lowest (eV) |
| --- | --- | --- |
| 1 | C1-C2-O3-C4 172°; C2-O3-C4-P5 152°; O3-C4-P5-C6 -169°; C4-P5-C7-C8 -158°; C10-C11-O12-C13 -162° | 0.000 |
| 2 | C1-C2-O3-C4 -65°; C2-O3-C4-P5 164°; O3-C4-P5-C6 -152°; C4-P5-C7-C8 85°; C10-C11-O12-C13 -162° | 0.000 |
| 3 | C1-C2-O3-C4 -75°; C2-O3-C4-P5 165°; O3-C4-P5-C6 -159°; C4-P5-C7-C8 80°; C10-C11-O12-C13 -81° | 0.073 |
| 4 | C1-C2-O3-C4 176°; C2-O3-C4-P5 141°; O3-C4-P5-C6 -82°; C4-P5-C7-C8 55°; C10-C11-O12-C13 -81° | 0.148 |
| 5 | C1-C2-O3-C4 179°; C2-O3-C4-P5 115°; O3-C4-P5-C6 -47°; C4-P5-C7-C8 -37°; C10-C11-O12-C13 -72° | 0.243 |